**Conformers of CN[C@@H]1c2ccnnc2CC[C@H]1C(F)(F)F (computed, gas phase, atoms numbered as in the SMILES, hydrogens last, from a machine-learned potential, ±0.004 eV)**

conformer: shape | relative energy (eV)
1: C1-N2-C3-C4 -154°; C11-C12-C13-F14 71° | 0.000
2: C1-N2-C3-C4 -170°; C11-C12-C13-F14 -166° | 0.024
3: C1-N2-C3-C4 -66°; C11-C12-C13-F14 69° | 0.034
4: C1-N2-C3-C4 -88°; C11-C12-C13-F14 57° | 0.047
5: C1-N2-C3-C4 72°; C11-C12-C13-F14 -168° | 0.056